# Computed conformers (isolated molecules, atoms numbered as in the SMILES, hydrogens last, from a machine-learned potential, ±0.4 kJ/mol)

## CCC(O)O

conformer: shape | relative energy (kJ/mol)
- 1: C1-C2-C3-O4 174°; C2-C3-O4-H12 57°; C2-C3-O5-H13 179° | 0.0
- 2: C1-C2-C3-O4 -60°; C2-C3-O4-H12 -58°; C2-C3-O5-H13 180° | 0.4
- 3: C1-C2-C3-O4 62°; C2-C3-O4-H12 -59°; C2-C3-O5-H13 -180° | 1.9
- 4: C1-C2-C3-O4 -177°; C2-C3-O4-H12 170°; C2-C3-O5-H13 -166° | 11.0
- 5: C1-C2-C3-O4 174°; C2-C3-O4-H12 39°; C2-C3-O5-H13 -56° | 13.0

## CCCC(C)(O)O

- 1: C1-C2-C3-C4 176°; C2-C3-C4-C5 61°; C3-C4-O6-H18 56°; C3-C4-O7-H19 -179° | 0.0
- 2: C1-C2-C3-C4 179°; C2-C3-C4-C5 179°; C3-C4-O6-H18 -179°; C3-C4-O7-H19 -58° | 0.0
- 3: C1-C2-C3-C4 65°; C2-C3-C4-C5 50°; C3-C4-O6-H18 176°; C3-C4-O7-H19 -55° | 5.7
- 4: C1-C2-C3-C4 65°; C2-C3-C4-C5 51°; C3-C4-O6-H18 56°; C3-C4-O7-H19 -177° | 5.8
- 5: C1-C2-C3-C4 -69°; C2-C3-C4-C5 -169°; C3-C4-O6-H18 179°; C3-C4-O7-H19 59° | 7.0

## CCCC(O)(O)C(F)(F)F

- 1: C1-C2-C3-C4 -178°; C2-C3-C4-O5 64°; C3-C4-O5-H18 -177°; C3-C4-O6-H19 54°; C3-C4-C7-F8 -56° | 0.0
- 2: C1-C2-C3-C4 172°; C2-C3-C4-O5 -57°; C3-C4-O5-H18 -58°; C3-C4-O6-H19 180°; C3-C4-C7-F8 -73° | 3.0
- 3: C1-C2-C3-C4 -180°; C2-C3-C4-O5 62°; C3-C4-O5-H18 175°; C3-C4-O6-H19 -174°; C3-C4-C7-F8 -61° | 4.1
- 4: C1-C2-C3-C4 -59°; C2-C3-C4-O5 80°; C3-C4-O5-H18 -47°; C3-C4-O6-H19 177°; C3-C4-C7-F8 179° | 6.0
- 5: C1-C2-C3-C4 -173°; C2-C3-C4-O5 58°; C3-C4-O5-H18 -175°; C3-C4-O6-H19 175°; C3-C4-C7-F8 -53° | 7.6

## CCCC(O)(O)CN

- 1: C1-C2-C3-C4 -178°; C2-C3-C4-O5 61°; C3-C4-O5-H16 160°; C3-C4-O6-H17 76°; C3-C4-C7-N8 -171°; hydrogen bond O5-H···N8 2.10 Å | 0.0
- 2: C1-C2-C3-C4 -176°; C2-C3-C4-O5 180°; C3-C4-O5-H16 -72°; C3-C4-O6-H17 -162°; C3-C4-C7-N8 173°; hydrogen bond O6-H···N8 2.11 Å | 0.8
- 3: C1-C2-C3-C4 -67°; C2-C3-C4-O5 72°; C3-C4-O5-H16 158°; C3-C4-O6-H17 76°; C3-C4-C7-N8 -170°; hydrogen bond O5-H···N8 2.07 Å | 5.9
- 4: C1-C2-C3-C4 65°; C2-C3-C4-O5 -71°; C3-C4-O5-H16 163°; C3-C4-O6-H17 74°; C3-C4-C7-N8 -174°; hydrogen bond O5-H···N8 2.11 Å | 6.9
- 5: C1-C2-C3-C4 90°; C2-C3-C4-O5 62°; C3-C4-O5-H16 158°; C3-C4-O6-H17 80°; C3-C4-C7-N8 -170°; hydrogen bond O5-H···N8 2.08 Å | 8.4

## CCCC(O)(O)OC(C)=O

- 1: C1-C2-C3-C4 -180°; C2-C3-C4-O5 -63°; C3-C4-O5-H18 -179°; C3-C4-O6-H19 180°; C3-C4-O7-C8 -180°; hydrogen bond O5-H···O10 2.10 Å; hydrogen bond O6-H···O10 2.11 Å | 0.0
- 2: C1-C2-C3-C4 179°; C2-C3-C4-O5 -56°; C3-C4-O5-H18 180°; C3-C4-O6-H19 179°; C3-C4-O7-C8 179°; hydrogen bond O5-H···O10 2.09 Å; hydrogen bond O6-H···O10 2.12 Å | 0.2
- 3: C1-C2-C3-C4 177°; C2-C3-C4-O5 179°; C3-C4-O5-H18 -65°; C3-C4-O6-H19 -167°; C3-C4-O7-C8 73°; hydrogen bond O5-H···O10 1.94 Å | 3.3
- 4: C1-C2-C3-C4 -68°; C2-C3-C4-O5 -52°; C3-C4-O5-H18 -178°; C3-C4-O6-H19 179°; C3-C4-O7-C8 -180°; hydrogen bond O5-H···O10 2.10 Å; hydrogen bond O6-H···O10 2.09 Å | 5.2
- 5: C1-C2-C3-C4 82°; C2-C3-C4-O5 -56°; C3-C4-O5-H18 -180°; C3-C4-O6-H19 -180°; C3-C4-O7-C8 179°; hydrogen bond O5-H···O10 2.09 Å; hydrogen bond O6-H···O10 2.11 Å | 6.1

## CCCC(O)(O)P(C)C

- 1: C1-C2-C3-C4 178°; C2-C3-C4-O5 -63°; C3-C4-O5-H17 -176°; C3-C4-O6-H18 -59°; C3-C4-P7-C8 41° | 0.0
- 2: C1-C2-C3-C4 -175°; C2-C3-C4-O5 62°; C3-C4-O5-H17 58°; C3-C4-O6-H18 -176°; C3-C4-P7-C8 -166° | 0.9
- 3: C1-C2-C3-C4 -177°; C2-C3-C4-O5 59°; C3-C4-O5-H17 174°; C3-C4-O6-H18 -53°; C3-C4-P7-C8 -73° | 2.0
- 4: C1-C2-C3-C4 -64°; C2-C3-C4-O5 70°; C3-C4-O5-H17 53°; C3-C4-O6-H18 -172°; C3-C4-P7-C8 -166° | 4.9
- 5: C1-C2-C3-C4 68°; C2-C3-C4-O5 -73°; C3-C4-O5-H17 -175°; C3-C4-O6-H18 -58°; C3-C4-P7-C8 40° | 6.5